Conformers of Fc1cccc(Cc2ccc(C(F)(F)F)cc2)c1 (computed, gas phase, atoms numbered as in the SMILES, hydrogens last, machine-learned potential, ±0.004 eV):

{"conformer": "1", "shape": "C5-C6-C7-C8 127°; C6-C7-C8-C9 -60°; C10-C11-C12-F13 54°", "delta_e_ev": 0.000}
{"conformer": "2", "shape": "C5-C6-C7-C8 -109°; C6-C7-C8-C9 57°; C10-C11-C12-F13 128°", "delta_e_ev": 0.005}
{"conformer": "3", "shape": "C5-C6-C7-C8 -161°; C6-C7-C8-C9 -101°; C10-C11-C12-F13 138°", "delta_e_ev": 0.009}